Relaxed molecules: calculated positions (Å); atoms in the order of the SMILES, hydrogens last

**CC(C)CC(=O)SCCCO**

Double bond: C5=O6

C1: at (-0.729, -1.758, 3.064)
C2: at (-0.560, -0.938, 1.792)
C3: at (-1.904, -0.412, 1.305)
C4: at (0.136, -1.801, 0.726)
C5: at (0.431, -1.018, -0.525)
O6: at (-0.339, -0.942, -1.460)
S7: at (1.992, -0.188, -0.473)
C8: at (1.971, 0.703, -2.045)
C9: at (1.473, 2.139, -1.941)
C10: at (0.011, 2.259, -1.551)
O11: at (-0.854, 1.679, -2.506)
H12: at (-1.361, -2.627, 2.876)
H13: at (0.231, -2.112, 3.441)
H14: at (-1.202, -1.163, 3.845)
H15: at (0.094, -0.089, 2.009)
H16: at (-2.570, -1.241, 1.060)
H17: at (-2.378, 0.185, 2.083)
H18: at (-1.808, 0.206, 0.414)
H19: at (1.066, -2.200, 1.134)
H20: at (-0.513, -2.633, 0.446)
H21: at (1.356, 0.117, -2.728)
H22: at (2.999, 0.674, -2.402)
H23: at (1.608, 2.610, -2.917)
H24: at (2.085, 2.688, -1.221)
H25: at (-0.152, 1.822, -0.560)
H26: at (-0.257, 3.313, -1.490)
H27: at (-0.827, 0.725, -2.374)

**FC(F)(F)c1ccc(COC[C@H]2CO2)cc1**

Aromatic bonds: C5:C6, C5:C16, C6:C7, C7:C8, C8:C15, C15:C16

F1: at (1.838, -4.468, 1.285)
C2: at (2.014, -3.593, 0.290)
F3: at (2.039, -4.288, -0.852)
F4: at (3.239, -3.068, 0.449)
C5: at (0.955, -2.532, 0.279)
C6: at (0.585, -1.937, -0.920)
C7: at (-0.361, -0.918, -0.918)
C8: at (-0.945, -0.499, 0.273)
C9: at (-1.975, 0.601, 0.285)
O10: at (-1.601, 1.690, 1.118)
C11: at (-0.449, 2.377, 0.668)
C12: at (-0.668, 3.101, -0.627)
C13: at (0.459, 3.402, -1.506)
O14: at (-0.447, 2.345, -1.827)
C15: at (-0.562, -1.101, 1.471)
C16: at (0.387, -2.113, 1.480)
H17: at (1.033, -2.265, -1.847)
H18: at (-0.638, -0.434, -1.845)
H19: at (-2.167, 0.939, -0.736)
H20: at (-2.909, 0.237, 0.709)
H21: at (-0.216, 3.099, 1.451)
H22: at (0.400, 1.696, 0.555)
H23: at (-1.543, 3.741, -0.668)
H24: at (1.451, 3.077, -1.219)
H25: at (0.408, 4.263, -2.159)
H26: at (-1.007, -0.768, 2.399)
H27: at (0.679, -2.583, 2.408)